Computed isomers (gas phase, 298.15 K):

C6H8N2O2 (±0.5 kcal/mol):

isomer: enthalpy above the lowest of these (kcal/mol)
COC(=O)c1cnc(C)[nH]1: 0.0
CC(=O)[C@H](C)c1ncon1: 35.9
CC(C)(C=O)c1cnon1: 68.2
COC(=O)n1ccc(C)n1: 17.2
CCOc1ncncc1O: 15.9

C10H9FO2 (±0.2 kcal/mol):

O=C(/C=C\CO)c1ccc(F)cc1: 0.2
O=C(/C=C/CO)c1ccc(F)cc1: 0.0

C10H7N7 (±0.7 kcal/mol):

c1ncc(Nc2cncc3nncnc23)cn1: 0.0
c1ccc2c(/N=N/c3nn[nH]n3)ccnc2c1: 22.3

C7H10ClN5O3S (±0.3 kcal/mol):

CC(C)(C=O)n1nnc(S(=O)(=O)N/C=C\Cl)n1: 0.0
CC(C)(C=O)n1nnc(S(=O)(=O)N/C=C/Cl)n1: 3.0

C9H16N2 (±0.2 kcal/mol):

C=C/C=C\N[C@H](C=C)N(C)C: 0.4
C=C/C=C/N[C@H](C=C)N(C)C: 0.0

C10H19BN2O5 (±0.3 kcal/mol):

CC(C)(C[N+](=O)[O-])[C@H]1C[C@@H]2OC[C@@H](B(O)O)[C@@H]2N1: 0.0
CC(C)(C[N+](=O)[O-])[C@H]1C[C@H]2OC[C@@H](B(O)O)[C@@H]2N1: 14.0
CC(C)(C[N+](=O)[O-])[C@H]1C[C@@H]2OC[C@@H](B(O)O)[C@H]2N1: 13.6

C11H14N2O3 (±0.7 kcal/mol):

COC(=O)c1nocc1CC[C@H]1C[C@@H]2N[C@H]12: 56.4
O=C[C@H]1NCC[C@]1(O)OCc1ccncc1: 0.0

C6H10FNO2 (±0.2 kcal/mol):

NCCOC(=O)/C=C\CF: 0.0
NCCOC(=O)/C=C/CF: 0.2